Bond dissociation enthalpies (computed, isolated molecules, 298.15 K, from a machine-learned potential, ±0.5 kcal/mol):

N#CCOC=O

bond  radicals formed                   bond dissociation enthalpy (kcal/mol)
C-C   [C]#N + [CH2]OC=O                 113.7
C-O   [CH2]C#N + [O]C=O                 78.2
C-O   N#CC[O] + formyl radical, [CH]=O  99.4
C-H   N#C[CH]OC=O + hydrogen atom, [H]  90.8
C-H   N#CCO[C]=O + hydrogen atom, [H]   100.6

FC(F)CC=C=Cc1cccs1

bond  radicals formed                             bond dissociation enthalpy (kcal/mol)
C-F   fluorine atom, [F] + F[CH]CC=C=Cc1cccs1     121.7
C-C   F[CH]F + [CH2]C=C=Cc1cccs1                  83.2
C-C   [CH2]C(F)F + [CH]=C=Cc1cccs1                74.0
C-C   [CH]=C=CCC(F)F + [c]1cccs1                  100.8
C-H   F[C](F)CC=C=Cc1cccs1 + hydrogen atom, [H]   101.8
C-H   FC(F)[CH]C=C=Cc1cccs1 + hydrogen atom, [H]  90.1
C-H   FC(F)C[C]=C=Cc1cccs1 + hydrogen atom, [H]   81.2
C-H   FC(F)CC=C=[C]c1cccs1 + hydrogen atom, [H]   85.4
C-H   FC(F)CC=C=Cc1[c]ccs1 + hydrogen atom, [H]   115.8
C-H   FC(F)CC=C=Cc1c[c]cs1 + hydrogen atom, [H]   115.5
C-H   FC(F)CC=C=Cc1cc[c]s1 + hydrogen atom, [H]   117.8